**Conformers of CCC[C@@H](C)OC(=O)CF (calculated, gas phase, atoms numbered as in the SMILES, hydrogens last, machine-learned potential, ±0.4 kJ/mol)**

conformer  shape                                                                                      energy above the lowest (kJ/mol)
1          C1-C2-C3-C4 -179°; C2-C3-C4-C5 177°; C3-C4-O6-C7 155°; C4-O6-C7-O8 0°; O6-C7-C9-F10 6°     0.0
2          C1-C2-C3-C4 -60°; C2-C3-C4-C5 -178°; C3-C4-O6-C7 154°; C4-O6-C7-O8 0°; O6-C7-C9-F10 2°     1.2
3          C1-C2-C3-C4 -61°; C2-C3-C4-C5 -179°; C3-C4-O6-C7 153°; C4-O6-C7-O8 -1°; O6-C7-C9-F10 178°  1.3
4          C1-C2-C3-C4 176°; C2-C3-C4-C5 66°; C3-C4-O6-C7 83°; C4-O6-C7-O8 1°; O6-C7-C9-F10 -179°     2.1
5          C1-C2-C3-C4 175°; C2-C3-C4-C5 65°; C3-C4-O6-C7 154°; C4-O6-C7-O8 -1°; O6-C7-C9-F10 179°    2.5